**Geometry and vibrations, calculated (isolated molecules, Å, at the energy minimum)**

**COC(=O)c1cccc(/C=C/SC)c1, C11H12O2S**

Harmonic vibrations (cm^-1): 24, 37, 58, 84, 104, 116, 154, 161, 174, 204, 222, 267, 293, 340, 357, 429, 436, 499, 537, 598, 684, 695, 738, 759, 811, 814, 838, 862, 917, 934, 944, 963, 979, 1000, 1001, 1016, 1036, 1111, 1138, 1186, 1187, 1214, 1230, 1260, 1306, 1325, 1338, 1347, 1360, 1471, 1477, 1485, 1492, 1496, 1509, 1515, 1623, 1650, 1656, 1777, 3050, 3065, 3140, 3148, 3152, 3154, 3157, 3179, 3180, 3199, 3205, 3225
Zero-point energy: 128.8 kcal/mol
Entropy at 298.15 K (vibrations below 60 cm^-1 counted as 60): 511.9 J/(mol K)
Rotational constants (GHz): 1.124, 0.254, 0.210

26
C11H12O2S
C -0.30 -0.14 -0.03
C -1.33 -1.36 1.79
H 4.21 1.14 -4.50
C 1.08 -1.35 -1.74
C -1.60 1.14 1.62
C -1.07 -0.16 1.13
C 0.23 -1.32 -0.55
C -2.87 2.24 3.23
H -3.46 1.96 4.10
S 2.53 -0.37 -3.82
H 0.36 -3.45 -0.27
H 1.29 -2.33 -2.16
H 3.07 1.94 -3.40
C 3.64 1.03 -3.58
C 1.63 -0.28 -2.32
H -2.06 2.90 3.52
H -1.93 -1.36 2.69
H -0.15 0.81 -0.52
H 4.32 0.85 -2.75
C -0.81 -2.54 1.28
H 1.49 0.72 -1.92
H -3.48 2.73 2.48
O -2.35 1.01 2.72
O -1.39 2.21 1.09
H -1.01 -3.48 1.78
C -0.04 -2.52 0.12

**COC(=O)c1cccc(/C=C/[Si](C)(C)C)c1, C13H18O2Si**

Harmonic vibrations (cm^-1): 13, 34, 52, 56, 79, 109, 121, 153, 160, 168, 171, 177, 182, 188, 206, 223, 230, 289, 302, 332, 354, 422, 430, 494, 526, 582, 631, 677, 682, 689, 701, 703, 742, 747, 770, 788, 818, 818, 846, 864, 866, 890, 914, 941, 948, 1001, 1016, 1018, 1034, 1111, 1136, 1186, 1186, 1214, 1227, 1241, 1287, 1287, 1294, 1306, 1323, 1346, 1356, 1458, 1460, 1462, 1470, 1471, 1472, 1479, 1486, 1496, 1509, 1514, 1623, 1650, 1656, 1778, 3027, 3027, 3027, 3066, 3108, 3108, 3109, 3110, 3112, 3114, 3115, 3127, 3148, 3173, 3180, 3198, 3205, 3224
Zero-point energy: 174.1 kcal/mol
Entropy at 298.15 K (vibrations below 60 cm^-1 counted as 60): 590.7 J/(mol K)
Rotational constants (GHz): 0.929, 0.180, 0.158

34
C13H18O2Si
H 0.89 -3.01 -0.90
H -4.01 -0.91 4.77
H -0.64 2.07 -3.90
C -3.15 -1.46 5.13
C -0.01 2.81 -3.43
H 2.85 1.51 -4.30
H -0.64 3.44 -2.80
H 1.80 3.97 -0.96
C -1.93 -1.05 3.18
H -0.78 0.29 1.26
H 3.20 0.45 -2.94
C -0.62 -0.76 1.12
H -0.07 1.47 -0.34
C 0.56 0.97 -1.08
C 0.31 -2.62 -0.07
H 3.20 2.90 -1.03
H 2.84 3.98 -2.38
C -1.16 -1.64 2.05
C -0.97 -3.02 1.93
C 0.72 -0.36 -0.97
H 0.42 3.44 -4.21
O -2.13 0.13 3.33
H 1.81 0.13 -3.97
H -2.52 -0.80 5.72
H -0.08 -4.57 0.74
H 1.34 -0.87 -1.70
H -3.46 -2.33 5.71
C 0.13 -1.24 0.04
C 2.40 0.92 -3.50
C 2.39 3.34 -1.62
H -1.40 -3.69 2.65
Si 1.34 2.01 -2.41
C -0.23 -3.50 0.86
O -2.40 -1.99 4.03

**COC(=O)c1cccc(/C=C\[Si](C)(C)C)c1, C13H18O2Si**

Harmonic vibrations (cm^-1): 17, 36, 46, 50, 98, 116, 127, 147, 159, 161, 163, 177, 203, 211, 219, 225, 236, 276, 338, 358, 397, 442, 464, 486, 519, 579, 652, 670, 682, 690, 693, 702, 706, 729, 773, 781, 788, 813, 838, 865, 868, 879, 926, 946, 955, 1006, 1012, 1016, 1018, 1105, 1133, 1178, 1186, 1186, 1223, 1243, 1288, 1290, 1294, 1297, 1337, 1344, 1403, 1457, 1460, 1461, 1463, 1469, 1474, 1479, 1480, 1496, 1508, 1517, 1619, 1646, 1652, 1780, 3025, 3025, 3029, 3065, 3093, 3104, 3106, 3108, 3111, 3118, 3127, 3128, 3148, 3176, 3177, 3197, 3216, 3232
Zero-point energy: 174.3 kcal/mol
Entropy at 298.15 K (vibrations below 60 cm^-1 counted as 60): 582.0 J/(mol K)
Rotational constants (GHz): 0.625, 0.342, 0.249

34
C13H18O2Si
C -1.85 -1.89 -1.76
H 3.50 -0.93 2.48
C -0.82 -0.97 -1.58
C -0.39 1.46 -2.08
C 2.82 -1.77 2.54
C -0.02 -2.29 0.28
H 1.63 2.78 1.16
C 0.11 -1.19 -0.57
O 1.88 -1.58 1.47
H -0.91 0.02 -3.51
H 0.95 -0.52 -0.45
H -2.43 1.49 0.45
H 2.26 2.47 -0.45
H -1.65 4.14 -1.02
H 2.31 -1.79 3.49
O 0.90 -3.49 2.13
C -1.06 -3.20 0.10
H 1.81 1.12 0.60
C -1.98 -2.99 -0.92
H -2.79 -3.69 -1.07
H -1.41 2.08 1.77
H 3.35 -2.71 2.40
Si -0.21 2.22 -0.37
H -0.59 4.57 0.32
C -1.41 1.49 0.86
C 1.54 2.13 0.29
H -1.14 -4.04 0.77
H -1.16 0.46 1.13
C -0.71 0.21 -2.46
C 0.95 -2.54 1.38
C -0.64 4.03 -0.62
H -0.33 2.18 -2.89
H 0.05 4.50 -1.32
H -2.56 -1.74 -2.56

**CO/C=C\c1cccc(-c2ccc(N)cc2)c1, C15H15NO**

Harmonic vibrations (cm^-1): 23, 51, 52, 61, 80, 124, 163, 184, 198, 248, 269, 299, 316, 342, 380, 408, 418, 438, 492, 530, 532, 573, 630, 641, 655, 703, 711, 739, 753, 756, 812, 829, 832, 849, 881, 917, 929, 933, 958, 974, 990, 1010, 1017, 1032, 1074, 1093, 1114, 1146, 1150, 1184, 1188, 1202, 1209, 1224, 1290, 1306, 1307, 1320, 1332, 1348, 1362, 1442, 1446, 1479, 1490, 1506, 1513, 1519, 1562, 1620, 1631, 1648, 1656, 1674, 1708, 3026, 3096, 3154, 3160, 3168, 3169, 3172, 3183, 3186, 3188, 3190, 3199, 3234, 3565, 3667
Zero-point energy: 165.6 kcal/mol
Entropy at 298.15 K (vibrations below 60 cm^-1 counted as 60): 526.2 J/(mol K)
Rotational constants (GHz): 0.703, 0.262, 0.195

32
C15H15NO
H 3.18 4.47 1.76
H -1.11 -3.54 -2.51
H 2.15 4.04 -1.66
H -4.01 -1.43 2.89
H -2.40 -3.82 -0.60
C 0.82 -0.76 -2.42
C -2.03 -2.93 -0.12
C 1.31 1.15 0.73
H 3.23 5.10 0.22
H -0.79 -0.57 0.55
C -2.55 -2.70 1.10
H 0.55 -2.31 -3.87
C 1.86 2.32 1.23
C 1.93 3.23 -0.99
C -0.48 -0.96 -0.40
C 0.26 -1.93 -2.90
N 2.69 4.57 0.88
C 1.37 2.06 -1.48
C -1.05 -2.15 -0.87
H 1.57 -0.23 -3.01
C 2.18 3.37 0.38
C 0.46 -0.26 -1.16
H 1.09 0.33 1.41
H -2.57 -0.73 3.65
H 1.16 1.98 -2.54
C 1.05 0.99 -0.64
H -3.28 -3.38 1.52
C -2.95 -1.58 3.10
C -0.67 -2.62 -2.13
O -2.21 -1.65 1.89
H 2.06 2.41 2.29
H -2.82 -2.48 3.68